# Computed bonds broken and formed (isolated molecules, 298.15 K, bond dissociation enthalpies in kcal/mol, from a machine-learned potential, ±0.5 kcal/mol)

S=Cc1ccc(Cl)cc1 + hydrogen sulfide (S) → S=CS + chlorobenzene (Clc1ccccc1)
Broken: C-C in S=Cc1ccc(Cl)cc1 102.6, S-H in hydrogen sulfide (S) 90.9
Formed: C-S in S=CS 75.5, C-H in chlorobenzene (Clc1ccccc1) 113.4
ΔH = 193.5 - 188.9 = 4.6 kcal/mol